## Computed geometry (gas phase, Å, at the energy minimum)

16
C3H9BO2Si
C -0.035 0.137 0.020
H 0.077 -2.236 0.067
H 1.032 -0.040 -1.864
H 0.199 0.449 1.053
B -0.625 -1.284 0.248
C 1.233 0.236 -0.833
O 1.882 2.349 -1.805
H -2.558 -2.533 2.026
O 2.212 2.009 0.383
H 1.991 -0.441 -0.437
H 2.543 2.911 0.287
H -0.788 0.858 -0.308
C 1.800 1.626 -0.847
H -3.164 -0.318 1.325
H -3.294 -2.147 -0.216
Si -2.507 -1.574 0.902
SMILES: O=C(O)CCB[SiH3]